Computed proton affinities (isolated molecules, 298.15 K, ±0.5 kcal/mol)

CC(=O)N(C)CCCO:

ion formed: atom, proton affinity (kcal/mol)
CC(=[OH+])N(C)CCCO: O, 225.2

C=Cc1ccno1:

C=Cc1cc[nH+]o1: N, 207.3